Bond lengths and angles of FCc1cccnc1-c1ccco1 (calculated, gas phase, atoms numbered as in the SMILES, hydrogens last):

bond: length (Å)
F1-C2: 1.387
C2-C3: 1.506
C3:C4: 1.391
C4:C5: 1.386
C5:C6: 1.388
C6:N7: 1.328
N7:C8: 1.342
C8-C9: 1.459
C9:C10: 1.362
C10:C11: 1.426
C11:C12: 1.356
C12:O13: 1.359
C8:C3: 1.406
O13:C9: 1.366
C2-H14: 1.088
C2-H15: 1.088
C4-H16: 1.079
C5-H17: 1.080
C6-H18: 1.082
C10-H19: 1.074
C11-H20: 1.075
C12-H21: 1.074

angle: value (degrees)
F1-C2-C3: 109.8
C2-C3-C4: 119.4
C2-C3-C8: 123.2
C4-C3-C8: 117.4
C3-C4-C5: 119.9
C4-C5-C6: 118.2
C5-C6-N7: 123.2
C6-N7-C8: 118.5
N7-C8-C9: 113.1
N7-C8-C3: 122.7
C9-C8-C3: 124.2
C8-C9-C10: 131.0
C8-C9-O13: 119.0
C10-C9-O13: 110.0